**Computed deprotonation enthalpies of CP(C)CC(N)=S (isolated molecules, 298.15 K, machine-learned potential, ±0.019 eV)**

| ion formed | atom | deprotonation enthalpy (eV) |
| --- | --- | --- |
| CP(C)CC([NH-])=S | N | 14.836 |